Calculated positions (Å), relaxed molecules. Atoms in the order of the SMILES, hydrogens last

# COC(=O)/C=C(\O)CBr

atom x y z
C1 0.850 2.998 -0.746
O2 0.534 1.645 -1.094
C3 0.292 0.842 -0.057
O4 0.344 1.232 1.103
C5 -0.038 -0.515 -0.448
C6 -0.331 -1.435 0.502
O7 -0.321 -1.188 1.808
C8 -0.689 -2.835 0.163
Br9 -2.598 -3.123 0.423
H10 0.973 3.516 -1.689
H11 0.043 3.437 -0.167
H12 1.768 3.033 -0.165
H13 -0.069 -0.774 -1.492
H14 -0.086 -0.239 1.911
H15 -0.189 -3.535 0.825
H16 -0.482 -3.060 -0.876

Bonds of each atom but hydrogen, with their lengths:
C1: O2 1.432, H10 1.083, H11 1.086, H12 1.087
O2: C1 1.432, C3 1.334
C3: O2 1.334, O4 1.225, C5 1.450
O4: C3 1.225
C5: C3 1.450, C6 1.355, H13 1.076
C6: C5 1.355, O7 1.329, C8 1.484
O7: C6 1.329, H14 0.983
C8: C6 1.484, Br9 1.948, H15 1.085, H16 1.083
Br9: C8 1.948

Double bonds: C3=O4, C5=C6

# CN(C)/C=C/CC(N)=O

atom x y z
C1 1.362 -1.050 2.361
N2 1.232 -0.494 1.027
C3 2.163 0.573 0.743
C4 -0.069 -0.315 0.589
C5 -0.538 0.659 -0.209
C6 -1.949 0.666 -0.709
C7 -2.138 0.316 -2.180
N8 -1.164 -0.458 -2.722
O9 -3.115 0.679 -2.807
H10 2.375 -1.421 2.503
H11 0.670 -1.882 2.475
H12 1.148 -0.311 3.142
H13 3.154 0.275 1.076
H14 1.888 1.510 1.245
H15 2.199 0.757 -0.330
H16 -0.748 -1.091 0.928
H17 0.111 1.458 -0.542
H18 -2.549 -0.057 -0.149
H19 -2.422 1.637 -0.574
H20 -1.252 -0.737 -3.681
H21 -0.357 -0.717 -2.187

Bonds of each atom but hydrogen, with their lengths:
C1: N2 1.451, H10 1.088, H11 1.088, H12 1.096
N2: C1 1.451, C3 1.444, C4 1.384
C3: N2 1.444, H13 1.087, H14 1.098, H15 1.089
C4: N2 1.384, C5 1.344, H16 1.085
C5: C4 1.344, C6 1.497, H17 1.082
C6: C5 1.497, C7 1.524, H18 1.094, H19 1.088
C7: C6 1.524, N8 1.357, O9 1.216
N8: C7 1.357, H20 1.003, H21 1.002
O9: C7 1.216

Double bonds: C4=C5, C7=O9

# N#CCOC(=O)/C=C\C=O

atom x y z
N1 2.240 -1.781 2.646
C2 1.135 -1.513 2.448
C3 -0.278 -1.202 2.203
O4 -0.572 -1.208 0.808
C5 -0.182 -0.086 0.151
O6 0.348 0.840 0.703
C7 -0.520 -0.218 -1.283
C8 -0.329 0.730 -2.212
C9 0.240 2.084 -2.006
O10 0.332 2.850 -2.941
H11 -0.900 -1.975 2.639
H12 -0.513 -0.234 2.640
H13 -0.952 -1.167 -1.564
H14 -0.614 0.527 -3.236
H15 0.564 2.357 -0.997

Bonds of each atom but hydrogen, with their lengths:
N1: C2 1.154
C2: N1 1.154, C3 1.467
C3: C2 1.467, O4 1.426, H11 1.084, H12 1.088
O4: C3 1.426, C5 1.357
C5: O4 1.357, O6 1.201, C7 1.479
O6: C5 1.201
C7: C5 1.479, C8 1.341, H13 1.080
C8: C7 1.341, C9 1.483, H14 1.082
C9: C8 1.483, O10 1.212, H15 1.094
O10: C9 1.212

Double bonds: C5=O6, C7=C8, C9=O10
Triple bond: N1#C2